Heats of reaction, computed (gas phase, 298.15 K, ±0.02 to 0.05 eV)

reaction: ΔH (eV), Gibbs energy of reaction (eV)
COCC1=CC(Br)C1 + O → COCC1CC(Br)C1O: -0.663, -0.142
COCC1=CC(Br)C1 + ClCl → ClCOCC1=CC(Br)C1 + Cl: -1.403, -1.364
COCC1=CC(Br)C1 → COCC1=CC=C1 + Br: 2.258, 1.773
COCC1=CC(Br)C1 + [H][H] → COCC1CC(Br)C1: -1.413, -1.018
COCC1=CC(Br)C1 + O → COCC1(O)CC(Br)C1: -0.787, -0.269
COCC1=CC(Br)C1 + Cl → COCC1=CC(Cl)C1 + Br: 0.094, 0.090
COCC1=CC(Br)C1 + Br → COCC1CC(Br)C1Br: -0.915, -0.419
COCC1=CC(Br)C1 + Br → COCC1(Br)CC(Br)C1: -0.966, -0.475
COCC1=CCC1 + BrBr → COCC1(Br)CCC1Br: -1.529, -1.001
COCC1=CCC1 + [H][H] → COCC1CCC1: -1.377, -0.979
COCC1=CCC1 + Cl → COCC1(Cl)CCC1: -0.911, -0.416
COCC1=CCC1 + ClCl → ClCOCC1=CCC1 + Cl: -1.426, -1.390
COCC1=CCC1 + O → COCC1CCC1O: -0.702, -0.168
COCC1=CCC1 + Cl → COCC1CCC1Cl: -0.909, -0.430
COCC1=CCC1 + Br → COCC1CCC1Br: -0.988, -0.509
COCC1=CCC1 + C → CC1=CCC1 + COC: 0.155, 0.093
COCC1C=CC1 + O → COCC1CCC1O: -0.738, -0.216
COCC1C=CC1 + [H][H] → COCC1CCC1: -1.413, -1.027
COCC1C=CC1 + BrBr → COCC1CC(Br)C1Br: -1.535, -1.029
COCC1C=CC1 + ClCl → COCC1C=CC1Cl + Cl: -1.337, -1.322
COCC1C=CC1 + Br → COCC1CCC1Br: -1.024, -0.557
COCC1C=CC1 + Br → COCC1CC(Br)C1: -0.980, -0.509
COCC1C=CC1 + ClCl → ClCOCC1C=CC1 + Cl: -1.407, -1.382
COCC1C=CC1 + O → COCC1CC(O)C1: -0.718, -0.199
COc1ccc(C2=CC(C(C)C)C2)cc1 + Cl → COc1ccc(C2CC(C(C)C)C2Cl)cc1: -0.703, -0.223
COc1ccc(C2=CC(C(C)C)C2)cc1 + O[N+](=O)[O-] → COc1ccc(C2=CC(C(C)C)C2)c([N+](=O)[O-])c1 + O: -1.134, -1.054
COc1ccc(C2=CC(C(C)C)C2)cc1 + O[N+](=O)[O-] → COc1ccc(C2=CC(C(C)C)C2)cc1[N+](=O)[O-] + O: -1.081, -1.018
COc1ccc(C2=CC(C(C)C)C2)cc1 + BrBr → COc1ccc(C2(Br)CC(C(C)C)C2Br)cc1: -1.292, -0.767
COc1ccc(C2=CC(C(C)C)C2)cc1 + ClCl → COc1ccc(C2=CC(C(C)C)C2)cc1Cl + Cl: -1.196, -1.168
COc1ccc(C2=CC(C(C)C)C2)cc1 + ClCl → COc1ccc(C2=CC(Cl)(C(C)C)C2)cc1 + Cl: -1.442, -1.400
COc1ccc(C2=CC(C(C)C)C2)cc1 + O → COc1ccc(C2(O)CC(C(C)C)C2)cc1: -0.464, 0.044
COc1ccc(C2=CC(C(C)C)C2)cc1 + Br → COc1ccc(C2(Br)CC(C(C)C)C2)cc1: -0.761, -0.272
COc1ccc(C2=CC(c3cccs3)C2)cc1 + O → COc1ccc(C2(O)CC(c3cccs3)C2)cc1: -0.461, 0.047
COc1ccc(C2=CC(c3cccs3)C2)cc1 + O[N+](=O)[O-] → COc1ccc(C2=CC(c3cc([N+](=O)[O-])cs3)C2)cc1 + O: -1.300, -1.224
COc1ccc(C2=CC(c3cccs3)C2)cc1 + ClCl → ClCOc1ccc(C2=CC(c3cccs3)C2)cc1 + Cl: -1.287, -1.253
COc1ccc(C2=CC(c3cccs3)C2)cc1 + Br → COc1ccc(C2CC(c3cccs3)C2Br)cc1: -0.745, -0.258
COc1ccc(C2=CC(c3cccs3)C2)cc1 + ClCl → COc1ccc(C2=CC(Cl)(c3cccs3)C2)cc1 + Cl: -1.325, -1.293
COc1ccc(C2=CC(c3cccs3)C2)cc1 + [H][H] → COc1ccc(C2CC(c3cccs3)C2)cc1: -1.190, -0.790
COc1ccc(C2=CC(c3cccs3)C2)cc1 + Cl → COc1ccc(C2CC(c3cccs3)C2Cl)cc1: -0.688, -0.204
COc1ccc(C2=CC(c3cccs3)C2)cc1 + BrBr → COc1ccc(C2(Br)CC(c3cccs3)C2Br)cc1: -1.273, -0.752
CP(C)C1=CC(B(O)O)C1 + O → CP(C)C1(O)CC(B(O)O)C1: -0.607, -0.072
CP(C)C1=CC(B(O)O)C1 + Cl → CP(C)C1(Cl)CC(B(O)O)C1: -0.813, -0.309
CP(C)C1=CC(B(O)O)C1 + ClCl → CP(C)C1=CC(B(O)O)C1Cl + Cl: -1.343, -1.317
CP(C)C1=CC(B(O)O)C1 + [H][H] → CP(C)C1CC(B(O)O)C1: -1.358, -0.938
CP(C)C1=CC(B(O)O)C1 + BrBr → CP(C)C1(Br)CC(B(O)O)C1Br: -1.495, -0.962
CP(C)C1=CC(B(O)O)C1 + Br → CP(C)C1CC(B(O)O)C1Br: -0.896, -0.398
CP(C)C1=CC(B(O)O)C1 + O → CP(C)C1CC(B(O)O)C1O: -0.666, -0.159
CP(C)C1=CC(B(O)O)C1 + Cl → CP(C)C1CC(B(O)O)C1Cl: -0.823, -0.329
CP(C)C1=CC(C=O)C1 + NO → CP(C)C1=CC(C=NO)C1 + O: -0.568, -0.500
CP(C)C1=CC(C=O)C1 + CO → COC(O)C1C=C(P(C)C)C1: -0.566, 0.006
CP(C)C1=CC(C=O)C1 + O → CP(C)C1CC(C=O)C1O: -0.604, -0.059
CP(C)C1=CC(C=O)C1 + Cl → CP(C)C1(Cl)CC(C=O)C1: -0.829, -0.327
CP(C)C1=CC(C=O)C1 + ClCl → CP(C)C1=CC(Cl)(C=O)C1 + Cl: -1.316, -1.284
CP(C)C1=CC(C=O)C1 + C#N → CP(C)C1=CC(C(O)C#N)C1: -0.633, -0.138
CP(C)C1=CC(C=O)C1 + Br → CP(C)C1CC(C=O)C1Br: -0.838, -0.359
CP(C)C1=CC(C=O)C1 + Br → CP(C)C1(Br)CC(C=O)C1: -0.914, -0.409
CP(C)C1=CC(P(C)C)C1 + O → CP(C)C1CC(O)(P(C)C)C1: -0.585, -0.080
CP(C)C1=CC(P(C)C)C1 + Br → CP(C)C1CC(P(C)C)C1Br: -0.817, -0.313
CP(C)C1=CC(P(C)C)C1 + ClCl → CP(C)C1=CC(Cl)(P(C)C)C1 + Cl: -1.402, -1.370
CP(C)C1=CC(P(C)C)C1 + ClCl → CP(C)C1=CC(P(C)C)C1Cl + Cl: -1.343, -1.316
CP(C)C1=CC(P(C)C)C1 + Br → CP(C)C1CC(Br)(P(C)C)C1: -0.913, -0.418
CP(C)C1=CC(P(C)C)C1 + Cl → CP(C)C1CC(Cl)(P(C)C)C1: -0.757, -0.269
CP(C)C1=CC(P(C)C)C1 + O → CP(C)C1CC(P(C)C)C1O: -0.597, -0.087
CP(C)C1=CC(P(C)C)C1 + [H][H] → CP(C)C1CC(P(C)C)C1: -1.272, -0.871